**Reaction energies, calculated (gas phase, 298.15 K, from a machine-learned potential, ±3 kJ/mol)**

reaction: type; ΔH (kJ/mol)
CC(CCN)CC(C)(C)C + chlorine, ClCl → CC(CC(N)Cl)CC(C)(C)C + hydrogen chloride, Cl: chlorination of a saturated carbon; -153.4
CC(CCN)CC(F)(F)F + methane, C → CCC(C)CCN + fluoroform, FC(F)F: exchange of groups with methane; 42.5
CC(CCN)CC(N)=O + water, O → CC(CCN)CC(=O)O + ammonia, N: hydrolysis of the C(=O)-N bond; 4.0